Computed isomers (isolated molecules, 298.15 K, ±0.2 kcal/mol):

C7H15NOS:

isomer: relative enthalpy (kcal/mol)
CS[C@H]1C[C@@H](N(C)C)CO1: 0.0
CS[C@H]1C[C@H](N(C)C)CO1: 0.2

C9H14O4:

O=C(O)[C@H]1OC[C@@H](O)[C@H]2CCC[C@H]21: 0.0
O=C(O)[C@H]1OC[C@@H](O)[C@H]2CCC[C@@H]21: 0.2
O=C(O)[C@H]1OC[C@H](O)[C@@H]2CCC[C@@H]21: 0.9
O=C(O)[C@H]1OC[C@@H](O)[C@@H]2CCC[C@H]21: 3.1

C8H8O3:

C#CCC(=O)/C=C/C(=O)OC: 0.0
C#CCC(=O)/C=C\C(=O)OC: 3.0

C16H18N4O:

OCC[C@H]1C[C@H](/N=C/c2cnccn2)Cc2cccnc21: 0.0
OCC[C@H]1C[C@@H](/N=C/c2cnccn2)Cc2cccnc21: 0.8
OCC[C@H]1C[C@@H](/N=C\c2cnccn2)Cc2cccnc21: 7.0
OCC[C@H]1C[C@H](/N=C\c2cnccn2)Cc2cccnc21: 8.1

C8H12O2:

C=C(/C=C/CC)CC(=O)O: 0.0
C=C(/C=C\CC)CC(=O)O: 3.3

C14H28N2OS:

CS[C@H]1C[C@H]2CCC[C@@]2([C@H](C)CO)CC[C@@H]1NN: 0.0
CS[C@H]1C[C@H]2CCC[C@]2([C@@H](C)CO)CC[C@H]1NN: 2.3
CS[C@H]1C[C@H]2CCC[C@]2([C@H](C)CO)CC[C@H]1NN: 4.0
CS[C@H]1C[C@H]2CCC[C@]2([C@H](C)CO)CC[C@@H]1NN: 4.0

C9H14O2:

O=C1CC[C@H](C2CC2)C[C@@H]1O: 0.0
O=C1CC[C@H](C2CC2)C[C@H]1O: 1.3

C6H12N2:

N/C=N/CC1CCC1: 0.0
N/C=N\CC1CCC1: 1.2